# Bond strengths (computed, gas phase, 298.15 K, ±0.5 kcal/mol)

## NC(O)CC(F)F

bond: radicals formed; bond dissociation enthalpy (kcal/mol)
C-F: NC(O)C[CH]F + fluorine atom, [F]; 121.6
O-H: NC([O])CC(F)F + hydrogen atom, [H]; 107.3
C-H: NC(O)[CH]C(F)F + hydrogen atom, [H]; 103.5
N-H: [NH]C(O)CC(F)F + hydrogen atom, [H]; 102.3
C-H: NC(O)C[C](F)F + hydrogen atom, [H]; 102.1
C-C: [CH2]C(N)O + F[CH]F; 97.0
C-O: N[CH]CC(F)F + hydroxyl radical, [OH]; 94.2
C-H: N[C](O)CC(F)F + hydrogen atom, [H]; 93.8
C-C: N[CH]O + [CH2]C(F)F; 89.5
C-N: amino radical, [NH2] + O[CH]CC(F)F; 88.2

## O=[N+]([O-])NCCCS

N-H: O=[N+]([O-])[N]CCCS + hydrogen atom, [H]; 101.0
C-H: O=[N+]([O-])NC[CH]CS + hydrogen atom, [H]; 97.8
C-H: O=[N+]([O-])N[CH]CCS + hydrogen atom, [H]; 93.7
C-H: O=[N+]([O-])NCC[CH]S + hydrogen atom, [H]; 92.9
C-N: [NH][N+](=O)[O-] + [CH2]CCS; 91.8
S-H: O=[N+]([O-])NCCC[S] + hydrogen atom, [H]; 87.5
C-C: [CH2]CN[N+](=O)[O-] + [CH2]S; 84.9
C-C: [CH2]N[N+](=O)[O-] + [CH2]CS; 83.9
C-S: [CH2]CCN[N+](=O)[O-] + sulfanyl radical, [SH]; 74.9
N-N: O=[N+][O-] + [NH]CCCS; 51.2

## C#CCCN(C)N=O

C-H: [C]#CCCN(C)N=O + hydrogen atom, [H]; 133.5
C-C: [C]#C + [CH2]CN(C)N=O; 124.9
C-H: C#CC[CH]N(C)N=O + hydrogen atom, [H]; 90.8
C-H: C#CCCN([CH2])N=O + hydrogen atom, [H]; 89.8
C-H: C#C[CH]CN(C)N=O + hydrogen atom, [H]; 89.2
C-N: C#CC[CH2] + C[N]N=O; 69.6
C-N: C#CCC[N]N=O + methyl radical, [CH3]; 68.4
C-C: C#C[CH2] + [CH2]N(C)N=O; 67.5
N-N: C#CCC[N]C + [N]=O; 44.9